## Proton affinities, computed (isolated molecules, 298.15 K, ±1.9 kJ/mol)

### N#CCCCCBr

ion formed     atom  proton affinity (kJ/mol)
[NH+]#CCCCCBr  N     801

### OCCC1CSCO1

ion formed       atom  proton affinity (kJ/mol)
OCCC1CSC[OH+]1   O     867
OCCC1C[SH+]CO1   S     857
[OH2+]CCC1CSCO1  O     850

### CSC1CN1C(F)F

ion formed        atom  proton affinity (kJ/mol)
CSC1C[NH+]1C(F)F  N     875
C[SH+]C1CN1C(F)F  S     820